Enthalpies of homolysis (computed, isolated molecules, 298.15 K, some bonds left out, machine-learned potential, ±2 kJ/mol)

C=CCC(O)=CC(=O)CN(C)C:

bond	radicals formed	enthalpy of homolysis (kJ/mol)
C-C	[CH]=C + [CH2]C(O)=CC(=O)CN(C)C	370.6
C-O	C=CC[C]=CC(=O)CN(C)C + [OH]	503.6
C-C	[CH]=C(O)CC=C + CN(C)C[C]=O	453.7
C-C	C=CCC(O)=C[C]=O + [CH2]N(C)C	332.5
C-N	[CH2]C(=O)C=C(O)CC=C + C[N]C	305.3
C-N	C=CCC(O)=CC(=O)C[N]C + [CH3]	336.1
C-H	[CH]=CCC(O)=CC(=O)CN(C)C + [H]	467.2
C-H	C=[C]CC(O)=CC(=O)CN(C)C + [H]	458.0
C-H	C=C[CH]C(O)=CC(=O)CN(C)C + [H]	322.4
O-H	C=CCC([O])=CC(=O)CN(C)C + [H]	396.8
C-H	C=CCC(O)=[C]C(=O)CN(C)C + [H]	482.7
C-H	C=CCC(O)=CC(=O)[CH]N(C)C + [H]	348.4
C-H	[CH2]N(C)CC(=O)C=C(O)CC=C + [H]	389.2

C=CCCC(=O)C=C(O)C1CO1:

bond	radicals formed	enthalpy of homolysis (kJ/mol)
C-C	[CH]=C + [CH2]CC(=O)C=C(O)C1CO1	419.5
C-C	[CH2]C=C + [CH2]C(=O)C=C(O)C1CO1	288.9
C-C	[CH2]CC=C + O=[C]C=C(O)C1CO1	372.8
C-C	C=CCC[C]=O + [CH]=C(O)C1CO1	456.7
C-O	C=CCCC(=O)C=[C]C1CO1 + [OH]	505.2
C-H	[CH]=CCCC(=O)C=C(O)C1CO1 + [H]	466.6
C-H	C=[C]CCC(=O)C=C(O)C1CO1 + [H]	451.3
C-H	C=C[CH]CC(=O)C=C(O)C1CO1 + [H]	358.1
C-H	C=CC[CH]C(=O)C=C(O)C1CO1 + [H]	382.3
C-H	C=CCCC(=O)[C]=C(O)C1CO1 + [H]	492.5
O-H	C=CCCC(=O)C=C([O])C1CO1 + [H]	406.7
C-H	C=CCCC(=O)C=C(O)[C]1CO1 + [H]	407.1
C-H	C=CCCC(=O)C=C(O)C1[CH]O1 + [H]	436.8

C=CCCC(=O)C=C(O)[N+](=O)[O-]:

bond	radicals formed	enthalpy of homolysis (kJ/mol)
C-C	[CH]=C + [CH2]CC(=O)C=C(O)[N+](=O)[O-]	419.0
C-C	[CH2]C=C + [CH2]C(=O)C=C(O)[N+](=O)[O-]	287.9
C-C	C=CCC[C]=O + [CH]=C(O)[N+](=O)[O-]	437.2
C-O	C=CCCC(=O)C=[C][N+](=O)[O-] + [OH]	516.2
C-H	[CH]=CCCC(=O)C=C(O)[N+](=O)[O-] + [H]	462.4
C-H	C=[C]CCC(=O)C=C(O)[N+](=O)[O-] + [H]	451.6
C-H	C=C[CH]CC(=O)C=C(O)[N+](=O)[O-] + [H]	357.6
C-H	C=CC[CH]C(=O)C=C(O)[N+](=O)[O-] + [H]	381.1
C-H	C=CCCC(=O)[C]=C(O)[N+](=O)[O-] + [H]	492.9
O-H	C=CCCC(=O)C=C([O])[N+](=O)[O-] + [H]	385.0

CC#CCC(=O)C=C(O)[SiH3]:

bond	radicals formed	enthalpy of homolysis (kJ/mol)
C-C	[CH3] + [C]#CCC(=O)C=C(O)[SiH3]	528.2
C-C	[C]#CC + [CH2]C(=O)C=C(O)[SiH3]	490.6
C-C	[CH2]C#CC + O=[C]C=C(O)[SiH3]	315.3
C-C	CC#CC[C]=O + [CH]=C(O)[SiH3]	439.3
C-O	CC#CCC(=O)C=[C][SiH3] + [OH]	463.6
C-H	[CH2]C#CCC(=O)C=C(O)[SiH3] + [H]	381.3
C-H	CC#C[CH]C(=O)C=C(O)[SiH3] + [H]	344.2
C-H	CC#CCC(=O)[C]=C(O)[SiH3] + [H]	482.1
O-H	CC#CCC(=O)C=C([O])[SiH3] + [H]	397.9
Si-H	CC#CCC(=O)C=C(O)[SiH2] + [H]	378.0

CC#CCC(=O)C=C(O)c1ccc(C#N)cc1:

bond	radicals formed	enthalpy of homolysis (kJ/mol)
C-C	[CH3] + [C]#CCC(=O)C=C(O)c1ccc(C#N)cc1	528.3
C-C	[C]#CC + [CH2]C(=O)C=C(O)c1ccc(C#N)cc1	492.1
C-C	[CH2]C#CC + N#Cc1ccc(C(O)=C[C]=O)cc1	322.9
C-C	CC#CC[C]=O + [CH]=C(O)c1ccc(C#N)cc1	463.7
C-O	CC#CCC(=O)C=[C]c1ccc(C#N)cc1 + [OH]	481.3
C-C	CC#CCC(=O)C=C(O)c1cc[c]cc1 + [C]#N	557.0
C-H	[CH2]C#CCC(=O)C=C(O)c1ccc(C#N)cc1 + [H]	381.1
C-H	CC#C[CH]C(=O)C=C(O)c1ccc(C#N)cc1 + [H]	344.6
C-H	CC#CCC(=O)[C]=C(O)c1ccc(C#N)cc1 + [H]	483.7
O-H	CC#CCC(=O)C=C([O])c1ccc(C#N)cc1 + [H]	408.6
C-H	CC#CCC(=O)C=C(O)c1[c]cc(C#N)cc1 + [H]	471.6
C-H	CC#CCC(=O)C=C(O)c1c[c]c(C#N)cc1 + [H]	479.6

CC#CCC(=O)C=CO:

bond	radicals formed	enthalpy of homolysis (kJ/mol)
C-C	[CH3] + [C]#CCC(=O)C=CO	527.8
C-C	[C]#CC + [CH2]C(=O)C=CO	490.8
C-C	[CH2]C#CC + O=[C]C=CO	317.1
C-C	CC#CC[C]=O + [CH]=CO	453.8
C-O	[CH]=CC(=O)CC#CC + [OH]	502.3
C-H	[CH2]C#CCC(=O)C=CO + [H]	381.4
C-H	CC#C[CH]C(=O)C=CO + [H]	345.0
C-H	CC#CCC(=O)[C]=CO + [H]	488.5
O-H	CC#CCC(=O)C=C[O] + [H]	394.5